Isomers of C9H8O4, calculated (isolated molecules, 298.15 K, ±1 kJ/mol):

isomer: ΔH relative to the lowest isomer listed (kJ/mol)
O=C[C@@H](/C=C\c1ccco1)C(=O)O: 0
O=C[C@@H](/C=C/c1ccco1)C(=O)O: 0